**Calculated interaction energies (isolated molecules, molecules kept rigid in the shapes that they have in contact, zero with the same shapes far apart, ±0.1 kcal/mol)**

**C#N and C1CCCC1, N···C**

distance (Å),energy (kcal/mol)
3.11,-0.7
3.31,-1.4
3.51,-1.6
3.71,-1.5
3.91,-1.3
4.21,-1.0
4.51,-0.8
5.01,-0.5
5.51,-0.3
6.51,-0.1
7.51,-0.1
9.51,0.0

**[C-]#[N+]CCC#C and CC#N, C···N**

distance (Å),energy (kcal/mol)
2.85,-3.9
3.05,-6.4
3.25,-6.9
3.45,-6.6
3.65,-5.9
3.95,-4.8
4.25,-3.9
4.75,-2.7
5.25,-1.9
6.25,-1.0
7.25,-0.6
9.25,-0.3

**N#CC1C=C1 and N#Cc1ccccc1, C···N**

distance (Å),energy (kcal/mol)
2.76,-3.5
2.96,-6.3
3.16,-6.9
3.36,-6.6
3.56,-5.9
3.86,-4.7
4.16,-3.7
4.66,-2.5
5.16,-1.7
6.16,-0.9
7.16,-0.5
9.16,-0.2

**N#C[C@@H](N)CS and c1cc[nH]c1, C···N**

distance (Å),energy (kcal/mol)
2.79,-4.5
2.99,-7.8
3.19,-8.5
3.39,-8.1
3.59,-7.2
3.89,-5.7
4.19,-4.4
4.69,-2.8
5.19,-1.8
6.19,-0.8
7.19,-0.5
9.19,-0.2

**C and [H][H], C···H**

distance (Å),energy (kcal/mol)
2.73,0.0
2.93,-0.2
3.13,-0.2
3.33,-0.2
3.53,-0.2
3.83,-0.1
4.13,-0.1
4.63,0.0
5.13,0.0
6.13,0.0
7.13,0.0
9.13,0.0

**C=C=CBr and CC, Br···C**

distance (Å),energy (kcal/mol)
3.51,-1.2
3.71,-2.0
3.91,-2.1
4.11,-2.0
4.31,-1.8
4.61,-1.4
4.91,-1.0
5.41,-0.6
5.91,-0.4
6.91,-0.1
7.91,-0.1
9.91,0.0